## Calculated enthalpies of isomers (gas phase, 298.15 K)

### C11H17Br (±0.5 kcal/mol)

isomer,enthalpy above the lowest of these (kcal/mol)
C=C[C@H]1C[C@@H](C2CC2)CC[C@@H]1Br,0.0
C=C[C@H](Br)C[C@@H](C=C)C1CCC1,19.4

### C6H13NS (±0.18 kcal/mol)

isomer,enthalpy above the lowest of these (kcal/mol)
CS[C@H]1CCC[C@H]1N,0.0
CS[C@H]1CCC[C@@H]1N,0.6